# Conformers (calculated, isolated molecules, atoms numbered as in the SMILES, hydrogens last, ±0.4 kJ/mol)

## NC(=O)[C@@H](N)C(=O)NC[N+](=O)[O-]

conformer: shape | relative energy (kJ/mol)
1: H13-N1-C2-O3 179°; N1-C2-C4-N5 -4°; C2-C4-N5-H16 129°; C2-C4-C6-O7 -134°; C4-C6-N8-C9 -171°; hydrogen bond N5-H···O7 2.09 Å; hydrogen bond N8-H···O3 1.93 Å | 0.0
2: H13-N1-C2-O3 -8°; N1-C2-C4-N5 -175°; C2-C4-N5-H16 -124°; C2-C4-C6-O7 63°; C4-C6-N8-C9 -170°; hydrogen bond N1-H···O7 2.06 Å; hydrogen bond N5-H···O3 2.07 Å; hydrogen bond N8-H···N5 2.09 Å | 0.8
3: H13-N1-C2-O3 0°; N1-C2-C4-N5 -6°; C2-C4-N5-H16 -107°; C2-C4-C6-O7 -140°; C4-C6-N8-C9 171°; hydrogen bond N5-H···O7 2.09 Å; hydrogen bond N8-H···O3 1.98 Å | 1.8
4: H13-N1-C2-O3 -9°; N1-C2-C4-N5 -173°; C2-C4-N5-H16 -8°; C2-C4-C6-O7 63°; C4-C6-N8-C9 170°; hydrogen bond N1-H···O7 2.05 Å; hydrogen bond N5-H···O3 2.05 Å; hydrogen bond N8-H···N5 2.11 Å | 1.8

## NC(=O)[C@@H](N)C(=O)NCc1ccc(Cl)cc1

1: H17-N1-C2-O3 -8°; N1-C2-C4-N5 -174°; C2-C4-N5-H20 -7°; C2-C4-C6-O7 64°; C4-C6-N8-C9 -179°; hydrogen bond N1-H···O7 2.02 Å; hydrogen bond N5-H···O3 2.06 Å; hydrogen bond N8-H···N5 2.10 Å | 0.0
2: H17-N1-C2-O3 -7°; N1-C2-C4-N5 -173°; C2-C4-N5-H20 -126°; C2-C4-C6-O7 61°; C4-C6-N8-C9 179°; hydrogen bond N1-H···O7 2.00 Å; hydrogen bond N5-H···O3 2.06 Å; hydrogen bond N8-H···N5 2.11 Å | 0.8
3: H17-N1-C2-O3 -167°; N1-C2-C4-N5 -174°; C2-C4-N5-H20 -8°; C2-C4-C6-O7 62°; C4-C6-N8-C9 177°; hydrogen bond N1-H···O7 2.00 Å; hydrogen bond N5-H···O3 2.06 Å; hydrogen bond N8-H···N5 2.10 Å | 1.5
4: H17-N1-C2-O3 -180°; N1-C2-C4-N5 -6°; C2-C4-N5-H20 -110°; C2-C4-C6-O7 -135°; C4-C6-N8-C9 -175°; hydrogen bond N5-H···O7 2.06 Å; hydrogen bond N8-H···O3 1.97 Å | 1.5
5: H17-N1-C2-O3 1°; N1-C2-C4-N5 -6°; C2-C4-N5-H20 134°; C2-C4-C6-O7 -139°; C4-C6-N8-C9 178°; hydrogen bond N5-H···O7 2.06 Å; hydrogen bond N8-H···O3 1.99 Å | 2.7

## NC(=O)CNC(=O)[C@@H](N)C(F)(F)F

1: H14-N1-C2-O3 -1°; N1-C2-C4-N5 -64°; C2-C4-N5-C6 83°; C4-N5-C6-O7 -2°; N5-C6-C8-N9 21°; hydrogen bond N1-H···O7 2.05 Å | 0.0
2: H14-N1-C2-O3 1°; N1-C2-C4-N5 65°; C2-C4-N5-C6 -83°; C4-N5-C6-O7 4°; N5-C6-C8-N9 -25°; hydrogen bond N1-H···O7 2.04 Å | 3.1
3: H14-N1-C2-O3 -165°; N1-C2-C4-N5 -167°; C2-C4-N5-C6 74°; C4-N5-C6-O7 19°; N5-C6-C8-N9 36°; hydrogen bond N5-H···N9 2.16 Å | 7.3

## NC(=O)CNC(=O)[C@@H](N)C1CCC1

1: H14-N1-C2-O3 -179°; N1-C2-C4-N5 -64°; C2-C4-N5-C6 81°; C4-N5-C6-O7 -1°; N5-C6-C8-N9 -21°; hydrogen bond N1-H···O7 2.00 Å | 0.0
2: H14-N1-C2-O3 -3°; N1-C2-C4-N5 -66°; C2-C4-N5-C6 83°; C4-N5-C6-O7 -3°; N5-C6-C8-N9 17°; hydrogen bond N1-H···O7 2.01 Å | 3.7
3: H14-N1-C2-O3 3°; N1-C2-C4-N5 67°; C2-C4-N5-C6 -81°; C4-N5-C6-O7 -2°; N5-C6-C8-N9 154°; hydrogen bond N1-H···O7 2.04 Å | 11.9
4: H14-N1-C2-O3 -4°; N1-C2-C4-N5 -175°; C2-C4-N5-C6 170°; C4-N5-C6-O7 0°; N5-C6-C8-N9 15° | 13.7
5: H14-N1-C2-O3 0°; N1-C2-C4-N5 -178°; C2-C4-N5-C6 -174°; C4-N5-C6-O7 -4°; N5-C6-C8-N9 157° | 15.6